Isomers of C8H10O2 (calculated, isolated molecules, 298.15 K, ±0.8 kJ/mol)

| isomer | ΔH relative to the lowest isomer listed (kJ/mol) |
| --- | --- |
| C=CCC(=O)/C=C/CC=O | 0.0 |
| C=CCC(=O)/C=C\CC=O | 0.3 |